Computed deprotonation enthalpies (isolated molecules, 298.15 K, from a machine-learned potential, ±0.03 eV)

CC(C)(C)c1nc2ccc(C(F)(F)F)cc2[nH]1:

ion formed: atom | deprotonation enthalpy (eV)
- CC(C)(C)c1nc2ccc(C(F)(F)F)cc2[n-]1: N | 14.380

CC(C)(C)c1nc2ccc(C=O)cc2[nH]1:

- CC(C)(C)c1nc2ccc(C=O)cc2[n-]1: N | 14.337

CC(C)(C)c1nc2ccc(Cl)cc2[nH]1:

- CC(C)(C)c1nc2ccc(Cl)cc2[n-]1: N | 14.512

CC(C)(C)c1nc2ccc(F)cc2[nH]1:

- CC(C)(C)c1nc2ccc(F)cc2[n-]1: N | 14.599

CC(C)(C)c1nc2ccc(N)cc2[nH]1:

- CC(C)(C)c1nc2ccc(N)cc2[n-]1: N | 14.841
- CC(C)(C)c1nc2ccc([NH-])cc2[nH]1: N | 15.892

CC(C)(C)c1nc2ccc(O)cc2[nH]1:

- CC(C)(C)c1nc2ccc(O)cc2[n-]1: N | 14.743
- CC(C)(C)c1nc2ccc([O-])cc2[nH]1: O | 15.119

CC(C)(C)c1nc2ccc([N+](=O)[O-])cc2[nH]1:

- CC(C)(C)c1nc2ccc([N+](=O)[O-])cc2[n-]1: N | 14.167

CC(C)(C)c1nc2ccccc2[nH]1:

- CC(C)(C)c1nc2ccccc2[n-]1: N | 14.753